Enthalpies of isomers, calculated (isolated molecules, 298.15 K, machine-learned potential, ±3 kJ/mol)

**C16H18N6O**

isomer                                                   relative enthalpy (kJ/mol)
CCCn1ncnc1CC(=O)C/N=C/n1ccc2cnccc21                      0.0
O=C(Nc1nccnc1Cc1cncnc1)[C@@H]1C[C@@H]2CC[C@@H]2N1        7.5
O=C(c1cnc(/C=N/[C@@H]2CC[C@H]3CCN[C@H]32)nc1)c1c[nH]cn1  20.6

**C14H9NO3**

isomer                                relative enthalpy (kJ/mol)
O=C(Oc1cccc2ccccc12)c1ncco1           0.0
O=[N+]([O-])c1ccc2cc(-c3ccccc3)oc2c1  222.4
O=[N+]([O-])c1cc2ccc(-c3ccccc3)cc2o1  260.9

**C13H14**

isomer                      relative enthalpy (kJ/mol)
C=C/C=C/c1cccc(CC=C)c1      0.0
CC#C/C=C/c1cccc(CC)c1       33.8
C#C/C=C/c1cccc(C(C)C)c1     47.6
C=C(C)[C@@H](C#CC)c1ccccc1  56.3
C=CCC1=C[C@@H]1c1ccc(C)cc1  135.2